## Conformers, computed (isolated molecules, atoms numbered as in the SMILES, hydrogens last, machine-learned potential, ±0.1 kcal/mol)

### C[C@@H](c1coc(NC[C@@H]2SCO[C@@H]2[N+](=O)[O-])n1)[C@@H](O)C(N)=O

conformer: shape | energy above the lowest (kcal/mol)
- 1: C1-C2-C3-C4 -110°; O5-C6-N7-C8 -171°; C6-N7-C8-C9 72°; N7-C8-C9-S10 -178°; O12-C13-N14-O15 -25°; hydrogen bond N7-H···O16 2.30 Å; hydrogen bond O19-H···N17 1.95 Å | 0.00
- 2: C1-C2-C3-C4 -1°; O5-C6-N7-C8 -172°; C6-N7-C8-C9 70°; N7-C8-C9-S10 -177°; O12-C13-N14-O15 157°; hydrogen bond O19-H···O22 1.88 Å; hydrogen bond N21-H···N17 1.93 Å | 2.07
- 3: C1-C2-C3-C4 -10°; O5-C6-N7-C8 -166°; C6-N7-C8-C9 -75°; N7-C8-C9-S10 -57°; O12-C13-N14-O15 157° | 4.47
- 4: C1-C2-C3-C4 5°; O5-C6-N7-C8 -166°; C6-N7-C8-C9 82°; N7-C8-C9-S10 -76°; O12-C13-N14-O15 -18°; hydrogen bond O19-H···N17 1.98 Å | 5.54
- 5: C1-C2-C3-C4 8°; O5-C6-N7-C8 18°; C6-N7-C8-C9 61°; N7-C8-C9-S10 -171°; O12-C13-N14-O15 -29°; hydrogen bond O19-H···N17 1.95 Å | 5.74

### C[C@@H](c1coc(NC[C@@H]2SCO[C@H]2[N+](=O)[O-])n1)[C@@H](O)C(N)=O

- 1: C1-C2-C3-C4 -106°; O5-C6-N7-C8 170°; C6-N7-C8-C9 80°; N7-C8-C9-S10 -180°; O12-C13-N14-O15 6°; hydrogen bond O19-H···N17 1.97 Å | 0.00
- 2: C1-C2-C3-C4 -109°; O5-C6-N7-C8 22°; C6-N7-C8-C9 -112°; N7-C8-C9-S10 -177°; O12-C13-N14-O15 -176°; hydrogen bond O19-H···N17 1.98 Å | 1.75
- 3: C1-C2-C3-C4 9°; O5-C6-N7-C8 -166°; C6-N7-C8-C9 82°; N7-C8-C9-S10 56°; O12-C13-N14-O15 -173°; hydrogen bond O19-H···O22 1.97 Å | 2.11
- 4: C1-C2-C3-C4 -160°; O5-C6-N7-C8 163°; C6-N7-C8-C9 76°; N7-C8-C9-S10 177°; O12-C13-N14-O15 5°; hydrogen bond O19-H···O22 1.95 Å | 2.50
- 5: C1-C2-C3-C4 12°; O5-C6-N7-C8 169°; C6-N7-C8-C9 -64°; N7-C8-C9-S10 -61°; O12-C13-N14-O15 -171°; hydrogen bond O19-H···O22 1.98 Å | 2.71

### C[C@@H](c1coc(NC[C@H]2SCO[C@@H]2[N+](=O)[O-])n1)[C@H](O)C(N)=O

- 1: C1-C2-C3-C4 -118°; O5-C6-N7-C8 24°; C6-N7-C8-C9 67°; N7-C8-C9-S10 58°; O12-C13-N14-O15 -8°; hydrogen bond O19-H···N17 1.96 Å | 0.00
- 2: C1-C2-C3-C4 52°; O5-C6-N7-C8 165°; C6-N7-C8-C9 99°; N7-C8-C9-S10 170°; O12-C13-N14-O15 177°; hydrogen bond O19-H···O22 1.98 Å | 1.97
- 3: C1-C2-C3-C4 -118°; O5-C6-N7-C8 168°; C6-N7-C8-C9 -69°; N7-C8-C9-S10 170°; O12-C13-N14-O15 -38°; hydrogen bond N7-H···O16 2.29 Å; hydrogen bond O19-H···N17 1.97 Å | 3.45
- 4: C1-C2-C3-C4 52°; O5-C6-N7-C8 -152°; C6-N7-C8-C9 93°; N7-C8-C9-S10 -52°; O12-C13-N14-O15 -5°; hydrogen bond O19-H···O22 2.00 Å; hydrogen bond N21-H···N17 2.28 Å | 3.50
- 5: C1-C2-C3-C4 -121°; O5-C6-N7-C8 165°; C6-N7-C8-C9 168°; N7-C8-C9-S10 -177°; O12-C13-N14-O15 -86°; hydrogen bond O19-H···N17 1.97 Å | 5.29

### C[C@@H](c1cocc1[C@@H](O)F)[C@@H]1C[C@@H]2CNCO[C@H]2N1

- 1: C1-C2-C3-C4 36°; C6-C7-C8-O9 112°; C7-C8-O9-H27 36°; C1-C2-C11-C12 -60°; C12 on C13 equatorial; N19 on C18 equatorial; hydrogen bond O9-H···N19 1.80 Å | 0.00
- 2: C1-C2-C3-C4 35°; C6-C7-C8-O9 112°; C7-C8-O9-H27 36°; C1-C2-C11-C12 -60°; C12 on C13 equatorial; N19 on C18 equatorial; hydrogen bond O9-H···N19 1.79 Å | 3.44
- 3: C1-C2-C3-C4 36°; C6-C7-C8-O9 112°; C7-C8-O9-H27 36°; C1-C2-C11-C12 -61°; hydrogen bond O9-H···N19 1.79 Å | 5.06

### C[C@@H](c1cocc1[C@H](O)F)[C@@H]1C[C@@H]2CNCO[C@@H]2N1

- 1: C1-C2-C3-C4 36°; C6-C7-C8-O9 154°; C7-C8-O9-H27 -38°; C1-C2-C11-C12 -49°; C12 on C13 equatorial; N19 on C18 axial; hydrogen bond O9-H···N19 1.85 Å | 0.00
- 2: C1-C2-C3-C4 37°; C6-C7-C8-O9 151°; C7-C8-O9-H27 -35°; C1-C2-C11-C12 -48°; hydrogen bond O9-H···N19 1.86 Å | 2.67
- 3: C1-C2-C3-C4 36°; C6-C7-C8-O9 146°; C7-C8-O9-H27 -27°; C1-C2-C11-C12 -73°; hydrogen bond O9-H···N19 1.89 Å | 3.40
- 4: C1-C2-C3-C4 42°; C6-C7-C8-O9 116°; C7-C8-O9-H27 -46°; C1-C2-C11-C12 63°; C12 on C13 axial; N19 on C18 equatorial | 3.47
- 5: C1-C2-C3-C4 36°; C6-C7-C8-O9 -9°; C7-C8-O9-H27 -54°; C1-C2-C11-C12 -56°; C12 on C13 equatorial; N19 on C18 axial | 4.10

### C[C@@H](c1cocc1[C@H](O)F)[C@@H]1C[C@@H]2CNCO[C@H]2N1

- 1: C1-C2-C3-C4 36°; C6-C7-C8-O9 154°; C7-C8-O9-H27 -31°; C1-C2-C11-C12 -60°; C12 on C13 equatorial; N19 on C18 equatorial; hydrogen bond O9-H···N19 1.78 Å | 0.00
- 2: C1-C2-C3-C4 29°; C6-C7-C8-O9 -5°; C7-C8-O9-H27 167°; C1-C2-C11-C12 -61°; C12 on C13 equatorial; N19 on C18 equatorial | 4.62
- 3: C1-C2-C3-C4 26°; C6-C7-C8-O9 -17°; C7-C8-O9-H27 -53°; C1-C2-C11-C12 -59°; C12 on C13 equatorial; N19 on C18 equatorial | 4.74
- 4: C1-C2-C3-C4 36°; C6-C7-C8-O9 153°; C7-C8-O9-H27 -31°; C1-C2-C11-C12 -60°; hydrogen bond O9-H···N19 1.78 Å | 5.04
- 5: C1-C2-C3-C4 48°; C6-C7-C8-O9 118°; C7-C8-O9-H27 -46°; C1-C2-C11-C12 68°; C12 on C13 equatorial; N19 on C18 equatorial | 6.54